**Electron affinities of radicals, computed (gas phase, 298.15 K, ±2 kJ/mol)**

radical: anion; electron affinity (kJ/mol)
- [O]CNC1NCCO1: [O-]CNC1NCCO1; 211.8
- [O]N(CO)c1nnno1: [O-]N(CO)c1nnno1; 251.8
- [O]CN(O)c1nnno1: [O-]CN(O)c1nnno1; 357.9